Molecules in contact, computed (isolated molecules, best geometry found, against the relaxed molecules far apart, ±0.1 kcal/mol)

pair: interaction energy (kcal/mol); closest contact
CC(C)CC=S with F: -7.7; S···H 2.20 Å
OC=O with CF: -6.7; H···F 1.82 Å
C=C/C=C/N with S: -3.8; N···H 2.39 Å
CCC(=N)CCl with C#N: -6.0; N···H 2.10 Å